# Proton affinities of NNc1cccnn1, computed (gas phase, 298.15 K, machine-learned potential, ±1.9 kJ/mol)

ion formed: atom; proton affinity (kJ/mol)
NNc1cccn[nH+]1: N; 971.7
NNc1ccc[nH+]n1: N; 958.7
[NH3+]Nc1cccnn1: N; 890.7
N[NH2+]c1cccnn1: N; 849.4